Computed enthalpies of isomers (gas phase, 298.15 K, ±0.4 kcal/mol)

C12H21F3N2:

isomer: enthalpy above the lowest of these (kcal/mol)
CC(C)(CC(F)(F)F)[C@H]1NC[C@H]2CCC[C@H]2N1: 0.0
CC(C)(CC(F)(F)F)[C@H]1NC[C@@H]2CCC[C@H]2N1: 1.3
CC(C)(CC(F)(F)F)[C@H]1NC[C@@H]2CCC[C@@H]2N1: 1.8
CC(C)(CC(F)(F)F)[C@H]1NC[C@H]2CCC[C@@H]2N1: 6.1

C7H5F3O2:

C#C[C@H]1C[C@H](C(F)(F)F)OC1=O: 0.0
C#C[C@H]1C[C@H](C(F)(F)F)C(=O)O1: 0.6